# Bond dissociation enthalpy by substituent (computed, gas phase, 298.15 K, ±0.5 kcal/mol)

{"substituent": "H", "molecule": "C#CN1CCNCC1", "product": "C#CN1[CH]CNCC1 + [H]", "bond_dissociation_enthalpy_kcal_per_mol": 93.7}
{"substituent": "ethyl", "molecule": "C#CN1CCN(CC)CC1", "product": "C#CN1[CH]CN(CC)CC1 + [H]", "bond_dissociation_enthalpy_kcal_per_mol": 93.9}
{"substituent": "acetyl", "molecule": "C#CN1CCN(C(C)=O)CC1", "product": "C#CN1[CH]CN(C(C)=O)CC1 + [H]", "bond_dissociation_enthalpy_kcal_per_mol": 94.1}
{"substituent": "isopropyl", "molecule": "C#CN1CCN(C(C)C)CC1", "product": "C#CN1[CH]CN(C(C)C)CC1 + [H]", "bond_dissociation_enthalpy_kcal_per_mol": 94.1}
{"substituent": "aminomethyl", "molecule": "C#CN1CCN(CN)CC1", "product": "C#CN1[CH]CN(CN)CC1 + [H]", "bond_dissociation_enthalpy_kcal_per_mol": 94.2}
{"substituent": "amino", "molecule": "C#CN1CCN(N)CC1", "product": "C#CN1[CH]CN(N)CC1 + [H]", "bond_dissociation_enthalpy_kcal_per_mol": 94.3}
{"substituent": "hydroxy", "molecule": "C#CN1CCN(O)CC1", "product": "C#CN1[CH]CN(O)CC1 + [H]", "bond_dissociation_enthalpy_kcal_per_mol": 94.4}
{"substituent": "acetamido", "molecule": "C#CN1CCN(NC(C)=O)CC1", "product": "C#CN1[CH]CN(NC(C)=O)CC1 + [H]", "bond_dissociation_enthalpy_kcal_per_mol": 94.4}
{"substituent": "bromo", "molecule": "C#CN1CCN(Br)CC1", "product": "C#CN1[CH]CN(Br)CC1 + [H]", "bond_dissociation_enthalpy_kcal_per_mol": 94.4}
{"substituent": "benzyl", "molecule": "C#CN1CCN(Cc2ccccc2)CC1", "product": "C#CN1[CH]CN(Cc2ccccc2)CC1 + [H]", "bond_dissociation_enthalpy_kcal_per_mol": 94.4}
{"substituent": "methoxy", "molecule": "C#CN1CCN(OC)CC1", "product": "C#CN1[CH]CN(OC)CC1 + [H]", "bond_dissociation_enthalpy_kcal_per_mol": 94.5}
{"substituent": "chloro", "molecule": "C#CN1CCN(Cl)CC1", "product": "C#CN1[CH]CN(Cl)CC1 + [H]", "bond_dissociation_enthalpy_kcal_per_mol": 94.5}
{"substituent": "formyl", "molecule": "C#CN1CCN(C=O)CC1", "product": "C#CN1[CH]CN(C=O)CC1 + [H]", "bond_dissociation_enthalpy_kcal_per_mol": 94.5}
{"substituent": "fluoro", "molecule": "C#CN1CCN(F)CC1", "product": "C#CN1[CH]CN(F)CC1 + [H]", "bond_dissociation_enthalpy_kcal_per_mol": 94.5}
{"substituent": "mercapto", "molecule": "C#CN1CCN(S)CC1", "product": "C#CN1[CH]CN(S)CC1 + [H]", "bond_dissociation_enthalpy_kcal_per_mol": 94.5}
{"substituent": "acetoxy", "molecule": "C#CN1CCN(OC(C)=O)CC1", "product": "C#CN1[CH]CN(OC(C)=O)CC1 + [H]", "bond_dissociation_enthalpy_kcal_per_mol": 94.6}
{"substituent": "methyl", "molecule": "C#CN1CCN(C)CC1", "product": "C#CN1[CH]CN(C)CC1 + [H]", "bond_dissociation_enthalpy_kcal_per_mol": 94.6}
{"substituent": "cyclopropyl", "molecule": "C#CN1CCN(C2CC2)CC1", "product": "C#CN1[CH]CN(C2CC2)CC1 + [H]", "bond_dissociation_enthalpy_kcal_per_mol": 94.6}
{"substituent": "tert-butyl", "molecule": "C#CN1CCN(C(C)(C)C)CC1", "product": "C#CN1[CH]CN(C(C)(C)C)CC1 + [H]", "bond_dissociation_enthalpy_kcal_per_mol": 94.6}
{"substituent": "hydroxymethyl", "molecule": "C#CN1CCN(CO)CC1", "product": "C#CN1[CH]CN(CO)CC1 + [H]", "bond_dissociation_enthalpy_kcal_per_mol": 94.6}
{"substituent": "nitro", "molecule": "C#CN1CCN([N+](=O)[O-])CC1", "product": "C#CN1[CH]CN([N+](=O)[O-])CC1 + [H]", "bond_dissociation_enthalpy_kcal_per_mol": 94.7}
{"substituent": "cyano", "molecule": "C#CN1CCN(C#N)CC1", "product": "C#CN1[CH]CN(C#N)CC1 + [H]", "bond_dissociation_enthalpy_kcal_per_mol": 94.8}
{"substituent": "vinyl", "molecule": "C#CN1CCN(C=C)CC1", "product": "C#CN1[CH]CN(C=C)CC1 + [H]", "bond_dissociation_enthalpy_kcal_per_mol": 94.8}
{"substituent": "methylthio", "molecule": "C#CN1CCN(SC)CC1", "product": "C#CN1[CH]CN(SC)CC1 + [H]", "bond_dissociation_enthalpy_kcal_per_mol": 94.8}
{"substituent": "dimethylamino", "molecule": "C#CN1CCN(N(C)C)CC1", "product": "C#CN1[CH]CN(N(C)C)CC1 + [H]", "bond_dissociation_enthalpy_kcal_per_mol": 94.9}
{"substituent": "trifluoromethyl", "molecule": "C#CN1CCN(C(F)(F)F)CC1", "product": "C#CN1[CH]CN(C(F)(F)F)CC1 + [H]", "bond_dissociation_enthalpy_kcal_per_mol": 94.9}
{"substituent": "carbamoyl", "molecule": "C#CN1CCN(C(N)=O)CC1", "product": "C#CN1[CH]CN(C(N)=O)CC1 + [H]", "bond_dissociation_enthalpy_kcal_per_mol": 94.9}
{"substituent": "methoxycarbonyl", "molecule": "C#CN1CCN(C(=O)OC)CC1", "product": "C#CN1[CH]CN(C(=O)OC)CC1 + [H]", "bond_dissociation_enthalpy_kcal_per_mol": 95.0}
{"substituent": "ethynyl", "molecule": "C#CN1CCN(C#C)CC1", "product": "C#CN1[CH]CN(C#C)CC1 + [H]", "bond_dissociation_enthalpy_kcal_per_mol": 95.1}
{"substituent": "methylsulfonyl", "molecule": "C#CN1CCN(S(C)(=O)=O)CC1", "product": "C#CN1[CH]CN(S(C)(=O)=O)CC1 + [H]", "bond_dissociation_enthalpy_kcal_per_mol": 95.1}
{"substituent": "carboxy", "molecule": "C#CN1CCN(C(=O)O)CC1", "product": "C#CN1[CH]CN(C(=O)O)CC1 + [H]", "bond_dissociation_enthalpy_kcal_per_mol": 96.3}
{"substituent": "phenyl", "molecule": "C#CN1CCN(c2ccccc2)CC1", "product": "C#CN1[CH]CN(c2ccccc2)CC1 + [H]", "bond_dissociation_enthalpy_kcal_per_mol": 96.8}

{"substituent": "hydroxymethyl", "molecule": "CCC(Br)CCO", "product": "CC[C](Br)CCO + [H]", "bond_dissociation_enthalpy_kcal_per_mol": 97.2}
{"substituent": "2-thienyl", "molecule": "CCC(Br)Cc1cccs1", "product": "CC[C](Br)Cc1cccs1 + [H]", "bond_dissociation_enthalpy_kcal_per_mol": 97.2}
{"substituent": "ethyl", "molecule": "CCCC(Br)CC", "product": "CCC[C](Br)CC + [H]", "bond_dissociation_enthalpy_kcal_per_mol": 97.4}
{"substituent": "H", "molecule": "CCC(C)Br", "product": "CC[C](C)Br + [H]", "bond_dissociation_enthalpy_kcal_per_mol": 97.5}
{"substituent": "4-methylphenyl", "molecule": "CCC(Br)Cc1ccc(C)cc1", "product": "CC[C](Br)Cc1ccc(C)cc1 + [H]", "bond_dissociation_enthalpy_kcal_per_mol": 97.5}
{"substituent": "phenyl", "molecule": "CCC(Br)Cc1ccccc1", "product": "CC[C](Br)Cc1ccccc1 + [H]", "bond_dissociation_enthalpy_kcal_per_mol": 97.6}
{"substituent": "cyclopropyl", "molecule": "CCC(Br)CC1CC1", "product": "CC[C](Br)CC1CC1 + [H]", "bond_dissociation_enthalpy_kcal_per_mol": 97.8}
{"substituent": "cyano", "molecule": "CCC(Br)CC#N", "product": "CC[C](Br)CC#N + [H]", "bond_dissociation_enthalpy_kcal_per_mol": 98.3}
{"substituent": "propynyl", "molecule": "CC#CCC(Br)CC", "product": "CC#CC[C](Br)CC + [H]", "bond_dissociation_enthalpy_kcal_per_mol": 98.3}
{"substituent": "formyl", "molecule": "CCC(Br)CC=O", "product": "CC[C](Br)CC=O + [H]", "bond_dissociation_enthalpy_kcal_per_mol": 98.4}

{"substituent": "carbamoyl", "molecule": "NC(=O)c1ccc(C(N)=O)cc1", "product": "NC(=O)c1[c]cc(C(N)=O)cc1 + [H]", "bond_dissociation_enthalpy_kcal_per_mol": 111.0}
{"substituent": "dimethylamino", "molecule": "CN(C)c1ccc(C(N)=O)cc1", "product": "CN(C)c1[c]cc(C(N)=O)cc1 + [H]", "bond_dissociation_enthalpy_kcal_per_mol": 111.3}
{"substituent": "tert-butyl", "molecule": "CC(C)(C)c1ccc(C(N)=O)cc1", "product": "CC(C)(C)c1[c]cc(C(N)=O)cc1 + [H]", "bond_dissociation_enthalpy_kcal_per_mol": 111.5}
{"substituent": "acetyl", "molecule": "CC(=O)c1ccc(C(N)=O)cc1", "product": "CC(=O)c1[c]cc(C(N)=O)cc1 + [H]", "bond_dissociation_enthalpy_kcal_per_mol": 112.0}
{"substituent": "isopropyl", "molecule": "CC(C)c1ccc(C(N)=O)cc1", "product": "CC(C)c1[c]cc(C(N)=O)cc1 + [H]", "bond_dissociation_enthalpy_kcal_per_mol": 112.2}
{"substituent": "cyclopropyl", "molecule": "NC(=O)c1ccc(C2CC2)cc1", "product": "NC(=O)c1c[c]c(C2CC2)cc1 + [H]", "bond_dissociation_enthalpy_kcal_per_mol": 112.3}
{"substituent": "vinyl", "molecule": "C=Cc1ccc(C(N)=O)cc1", "product": "C=Cc1[c]cc(C(N)=O)cc1 + [H]", "bond_dissociation_enthalpy_kcal_per_mol": 112.3}
{"substituent": "methyl", "molecule": "Cc1ccc(C(N)=O)cc1", "product": "Cc1[c]cc(C(N)=O)cc1 + [H]", "bond_dissociation_enthalpy_kcal_per_mol": 112.6}
{"substituent": "methoxy", "molecule": "COc1ccc(C(N)=O)cc1", "product": "COc1[c]cc(C(N)=O)cc1 + [H]", "bond_dissociation_enthalpy_kcal_per_mol": 112.6}
{"substituent": "aminomethyl", "molecule": "NCc1ccc(C(N)=O)cc1", "product": "NCc1[c]cc(C(N)=O)cc1 + [H]", "bond_dissociation_enthalpy_kcal_per_mol": 112.7}
{"substituent": "phenyl", "molecule": "NC(=O)c1ccc(-c2ccccc2)cc1", "product": "NC(=O)c1c[c]c(-c2ccccc2)cc1 + [H]", "bond_dissociation_enthalpy_kcal_per_mol": 112.7}
{"substituent": "ethyl", "molecule": "CCc1ccc(C(N)=O)cc1", "product": "CCc1[c]cc(C(N)=O)cc1 + [H]", "bond_dissociation_enthalpy_kcal_per_mol": 112.7}
{"substituent": "2-hydroxyethyl", "molecule": "NC(=O)c1ccc(CCO)cc1", "product": "NC(=O)c1c[c]c(CCO)cc1 + [H]", "bond_dissociation_enthalpy_kcal_per_mol": 112.7}
{"substituent": "hydroxymethyl", "molecule": "NC(=O)c1ccc(CO)cc1", "product": "NC(=O)c1c[c]c(CO)cc1 + [H]", "bond_dissociation_enthalpy_kcal_per_mol": 112.8}
{"substituent": "benzyl", "molecule": "NC(=O)c1ccc(Cc2ccccc2)cc1", "product": "NC(=O)c1c[c]c(Cc2ccccc2)cc1 + [H]", "bond_dissociation_enthalpy_kcal_per_mol": 112.8}
{"substituent": "H", "molecule": "carbamoylbenzene (NC(=O)c1ccccc1)", "product": "NC(=O)c1c[c]ccc1 + [H]", "bond_dissociation_enthalpy_kcal_per_mol": 112.9}
{"substituent": "mercapto", "molecule": "NC(=O)c1ccc(S)cc1", "product": "NC(=O)c1c[c]c(S)cc1 + [H]", "bond_dissociation_enthalpy_kcal_per_mol": 113.0}
{"substituent": "acetamido", "molecule": "CC(=O)Nc1ccc(C(N)=O)cc1", "product": "CC(=O)Nc1[c]cc(C(N)=O)cc1 + [H]", "bond_dissociation_enthalpy_kcal_per_mol": 113.0}
{"substituent": "cyanomethyl", "molecule": "N#CCc1ccc(C(N)=O)cc1", "product": "N#CCc1[c]cc(C(N)=O)cc1 + [H]", "bond_dissociation_enthalpy_kcal_per_mol": 113.3}
{"substituent": "hydroxy", "molecule": "NC(=O)c1ccc(O)cc1", "product": "NC(=O)c1c[c]c(O)cc1 + [H]", "bond_dissociation_enthalpy_kcal_per_mol": 113.4}
{"substituent": "amino", "molecule": "NC(=O)c1ccc(N)cc1", "product": "NC(=O)c1c[c]c(N)cc1 + [H]", "bond_dissociation_enthalpy_kcal_per_mol": 113.4}
{"substituent": "methylthio", "molecule": "CSc1ccc(C(N)=O)cc1", "product": "CSc1[c]cc(C(N)=O)cc1 + [H]", "bond_dissociation_enthalpy_kcal_per_mol": 113.5}
{"substituent": "formyl", "molecule": "NC(=O)c1ccc(C=O)cc1", "product": "NC(=O)c1c[c]c(C=O)cc1 + [H]", "bond_dissociation_enthalpy_kcal_per_mol": 113.5}
{"substituent": "acetoxy", "molecule": "CC(=O)Oc1ccc(C(N)=O)cc1", "product": "CC(=O)Oc1[c]cc(C(N)=O)cc1 + [H]", "bond_dissociation_enthalpy_kcal_per_mol": 113.7}
{"substituent": "azido", "molecule": "[N-]=[N+]=Nc1ccc(C(N)=O)cc1", "product": "[N-]=[N+]=Nc1[c]cc(C(N)=O)cc1 + [H]", "bond_dissociation_enthalpy_kcal_per_mol": 113.8}
{"substituent": "methoxycarbonyl", "molecule": "COC(=O)c1ccc(C(N)=O)cc1", "product": "COC(=O)c1[c]cc(C(N)=O)cc1 + [H]", "bond_dissociation_enthalpy_kcal_per_mol": 113.9}
{"substituent": "carboxy", "molecule": "NC(=O)c1ccc(C(=O)O)cc1", "product": "NC(=O)c1c[c]c(C(=O)O)cc1 + [H]", "bond_dissociation_enthalpy_kcal_per_mol": 114.1}
{"substituent": "nitroamino", "molecule": "NC(=O)c1ccc(N[N+](=O)[O-])cc1", "product": "NC(=O)c1c[c]c(N[N+](=O)[O-])cc1 + [H]", "bond_dissociation_enthalpy_kcal_per_mol": 114.2}
{"substituent": "ethynyl", "molecule": "C#Cc1ccc(C(N)=O)cc1", "product": "C#Cc1[c]cc(C(N)=O)cc1 + [H]", "bond_dissociation_enthalpy_kcal_per_mol": 114.2}
{"substituent": "bromo", "molecule": "NC(=O)c1ccc(Br)cc1", "product": "NC(=O)c1c[c]c(Br)cc1 + [H]", "bond_dissociation_enthalpy_kcal_per_mol": 114.2}
{"substituent": "trifluoromethyl", "molecule": "NC(=O)c1ccc(C(F)(F)F)cc1", "product": "NC(=O)c1c[c]c(C(F)(F)F)cc1 + [H]", "bond_dissociation_enthalpy_kcal_per_mol": 114.3}
{"substituent": "methylsulfonyl", "molecule": "CS(=O)(=O)c1ccc(C(N)=O)cc1", "product": "CS(=O)(=O)c1[c]cc(C(N)=O)cc1 + [H]", "bond_dissociation_enthalpy_kcal_per_mol": 114.4}
{"substituent": "chloro", "molecule": "NC(=O)c1ccc(Cl)cc1", "product": "NC(=O)c1c[c]c(Cl)cc1 + [H]", "bond_dissociation_enthalpy_kcal_per_mol": 114.6}
{"substituent": "cyano", "molecule": "N#Cc1ccc(C(N)=O)cc1", "product": "N#Cc1[c]cc(C(N)=O)cc1 + [H]", "bond_dissociation_enthalpy_kcal_per_mol": 114.7}
{"substituent": "fluoro", "molecule": "NC(=O)c1ccc(F)cc1", "product": "NC(=O)c1c[c]c(F)cc1 + [H]", "bond_dissociation_enthalpy_kcal_per_mol": 115.4}
{"substituent": "nitro", "molecule": "NC(=O)c1ccc([N+](=O)[O-])cc1", "product": "NC(=O)c1c[c]c([N+](=O)[O-])cc1 + [H]", "bond_dissociation_enthalpy_kcal_per_mol": 115.7}